# Electron affinities of radicals, computed (gas phase, 298.15 K, from a machine-learned potential, ±2 kJ/mol)

radical: anion; electron affinity (kJ/mol)
- C=CS(=O)(=O)[CH]CCF: C=CS(=O)(=O)[CH-]CCF; 235